Computed bonds broken and formed (isolated molecules, 298.15 K, bond dissociation enthalpies in kcal/mol, from a machine-learned potential, ±0.7 kcal/mol)

O=C(O)c1cccc(C(=O)OCC2CC2)c1 + chloromethane, CCl -> Cc1cccc(C(=O)OCC2CC2)c1 + O=C(O)Cl: ΔH 2.8 kcal/mol
  broken: C-C in O=C(O)c1cccc(C(=O)OCC2CC2)c1 106.8, C-Cl in chloromethane, CCl 83.6
  formed: C-C in Cc1cccc(C(=O)OCC2CC2)c1 103.5, C-Cl in O=C(O)Cl 84.1